Torsional profiles of C[C@@](O)(C#N)c1ccccc1 (computed, gas phase, the rest relaxed at each angle, atoms numbered as in the SMILES, hydrogens last, ±0.4 kJ/mol)

C1-C2-C6-C7 angle (degrees),relative energy (kJ/mol)
0,5.8
60,2.7
120,1.4
180,5.8
240,2.6
300,1.3